# Reaction enthalpies from bond strengths (computed, gas phase, 298.15 K, bond dissociation enthalpies in kJ/mol, machine-learned potential, ±3 kJ/mol)

O=[N+]([O-])c1cc([N+](=O)[O-])c(C(F)(F)F)o1 + Br → O=[N+]([O-])c1cc([N+](=O)[O-])c(Br)o1 + FC(F)F: ΔH 21 kJ/mol
  broken: C-C in O=[N+]([O-])c1cc([N+](=O)[O-])c(C(F)(F)F)o1 464, Br-H in Br 365
  formed: C-Br in O=[N+]([O-])c1cc([N+](=O)[O-])c(Br)o1 362, C-H in FC(F)F 446